Relaxed molecules, calculated positions (Å). Atoms in the order of the SMILES, hydrogens last

## C=C/C=C\N(C)CCC

C3=C4 Z: C2 and N5 on the same side

24
C=C/C=C\N(C)CCC
C 3.264 -1.577 -1.509
C 2.323 -0.855 -0.881
C 1.195 -0.260 -1.571
C 0.168 0.501 -1.119
N -0.083 1.070 0.103
C 0.837 0.941 1.206
C -1.449 1.411 0.446
C -2.191 0.327 1.225
C -2.302 -0.982 0.458
H 3.229 -1.734 -2.579
H 4.082 -2.026 -0.965
H 2.408 -0.742 0.191
H 1.149 -0.474 -2.632
H -0.597 0.754 -1.844
H 0.545 1.648 1.981
H 0.849 -0.062 1.646
H 1.843 1.188 0.876
H -1.981 1.623 -0.483
H -1.435 2.334 1.032
H -1.682 0.157 2.177
H -3.184 0.708 1.471
H -2.818 -0.834 -0.491
H -2.855 -1.726 1.029
H -1.317 -1.392 0.234

## N#CC[C@@H]1C[C@@H]1/C=C/[N+](=O)[O-]

C7=C8 E: C6 and N9 on opposite sides

19
N#CC[C@@H]1C[C@@H]1/C=C/[N+](=O)[O-]
N 2.450 0.950 -3.601
C 1.874 0.947 -2.600
C 1.159 0.911 -1.322
C 1.299 -0.444 -0.668
C 0.337 -1.537 -0.986
C 0.317 -0.903 0.392
C -0.820 -0.064 0.774
C -1.265 0.031 2.024
N -2.404 0.880 2.332
O -2.753 0.896 3.506
O -2.935 1.514 1.432
H 0.115 1.152 -1.516
H 1.559 1.697 -0.680
H 2.322 -0.740 -0.486
H 0.704 -2.548 -1.064
H -0.488 -1.296 -1.640
H 0.750 -1.485 1.193
H -1.345 0.506 0.018
H -0.876 -0.470 2.893

## C=C(C)c1cc(-c2ccncc2)on1

24
C=C(C)c1cc(-c2ccncc2)on1
C 0.314 3.567 -1.007
C 1.223 2.794 -0.402
C 2.584 3.291 -0.020
C 0.913 1.396 -0.083
C -0.277 0.653 -0.328
C -0.005 -0.579 0.172
C -0.773 -1.815 0.262
C -2.078 -1.884 -0.222
C -2.771 -3.080 -0.106
N -2.264 -4.185 0.447
C -1.013 -4.107 0.905
C -0.230 -2.961 0.839
O 1.243 -0.598 0.680
N 1.818 0.654 0.517
H -0.664 3.196 -1.277
H 0.537 4.597 -1.244
H 2.742 3.190 1.053
H 3.359 2.700 -0.509
H 2.699 4.334 -0.302
H -1.183 0.984 -0.800
H -2.552 -1.027 -0.679
H -3.787 -3.156 -0.473
H -0.612 -5.009 1.349
H 0.777 -2.959 1.228

## CC#CC[C@@](O)(C#N)c1ccc(C(F)(F)F)cc1

28
CC#CC[C@@](O)(C#N)c1ccc(C(F)(F)F)cc1
C 0.874 -3.210 -4.500
C 0.595 -2.162 -3.524
C 0.386 -1.268 -2.740
C 0.145 -0.266 -1.706
C 0.391 -0.864 -0.302
O -0.388 -2.021 -0.122
C 1.832 -1.201 -0.177
N 2.958 -1.454 -0.108
C 0.001 0.153 0.755
C 0.882 1.168 1.112
C 0.492 2.147 2.019
C -0.781 2.101 2.570
C -1.229 3.131 3.565
F -2.403 3.673 3.214
F -0.352 4.130 3.691
F -1.400 2.598 4.782
C -1.664 1.083 2.222
C -1.274 0.110 1.314
H 1.705 -3.828 -4.167
H 1.138 -2.772 -5.460
H 0.005 -3.848 -4.645
H 0.789 0.603 -1.847
H -0.892 0.072 -1.730
H -0.271 -2.564 -0.911
H 1.880 1.194 0.696
H 1.176 2.934 2.297
H -2.650 1.052 2.661
H -1.948 -0.689 1.045